Enthalpies of isomers (computed, gas phase, 298.15 K)

C9H16O (±0.8 kJ/mol):

isomer: relative enthalpy (kJ/mol)
C=CC[C@H]1CC[C@H](OC)C1: 0
C=CC[C@H]1CC[C@@H](OC)C1: 1

C8H14O2S (±2 kJ/mol):

CS[C@@H]1CC[C@@H](C(=O)O)CC1: 12
O=C(O)C[C@@H]1CC[C@@H](S)CC1: 0
COC(=O)[C@H]1CC[C@@H](SC)C1: 74
CC(=O)[C@H]1CC[C@H]([S@@](C)=O)C1: 147

C12H13ClO (±1 kJ/mol):

O=C1CC[C@H](c2ccccc2)C[C@H]1Cl: 0
O=C1CC[C@H](c2ccccc2)C[C@@H]1Cl: 5

C11H9NO3 (±3 kJ/mol):

CC(=O)Oc1ccc2ccc(O)cc2n1: 21
COc1ccc2ccc(C(=O)O)cc2n1: 3
CC(=O)Oc1ccc2ccc(O)nc2c1: 1
COc1ccc2ccc(C(=O)O)nc2c1: 31
COC(=O)c1ccc2ccc(O)cc2n1: 46
CC(=O)c1ccc2cc(C(N)=O)oc2c1: 32
O=[N+]([O-])c1cc2ccc(C3CC3)cc2o1: 465
O=C(O)c1ccc2ccc(CO)nc2c1: 0

C9H15N (±0.8 kJ/mol):

C=C/C=C/N[C@H](C=C)CC: 0
C=C/C=C\N[C@H](C=C)CC: 3

C12H20N6O3 (±1.3 kJ/mol):

COC(=O)[C@H]1c2c(nnn2C)C[C@@H](N)[C@@H]1C(=O)[C@H](C)NN: 3
COC(=O)[C@H]1c2c(nnn2C)C[C@H](N)[C@H]1C(=O)[C@@H](C)NN: 2
COC(=O)[C@H]1c2c(nnn2C)C[C@H](N)[C@H]1C(=O)[C@H](C)NN: 0
COC(=O)[C@H]1c2c(nnn2C)C[C@@H](N)[C@H]1C(=O)[C@H](C)NN: 5

C8H14O4 (±2 kJ/mol):

COCC[C@H](CC=O)C(=O)OC: 112
CC(C)(C)COC(=O)OCC=O: 41
COC[C@H](CC=O)CC(=O)OC: 110
CC(=O)[C@H](CCO)CCC(=O)O: 2
CC(=O)O[C@H](CC=O)CCCO: 55
CC(=O)CC[C@H](CO)CC(=O)O: 0
CC(=O)O[C@H](CCO)CCC=O: 36
C=CCCOC(=O)OCCOC: 149

C15H30N2 (±3 kJ/mol):

CC(C)(C)[C@H]1CCC[C@@]2(N)CCCN[C@@H]2CC1: 0
CC(C)(C)[C@H]1CC[C@@H]2CCNCNC[C@H]2CC1: 51
CNCC(C)(C)[C@H]1CCN[C@H]2CCCCC[C@@H]12: 47
CC(C)[C@]1(N(C)C2CCC2)CCC[C@@H](C)[C@H]1N: 121
CN(C)[C@H]1CC[C@H](CN)[C@H]2CCCCC[C@H]2C1: 57
C1CCCC(CC[C@H]2CCCNCNC2)CC1: 64